Computed geometry and vibrations of O[C@H](Cl)/C=C\Br, C3H4BrClO (isolated molecules, Å, at the energy minimum)

10
O[C@H](Cl)/C=C\Br C3H4BrClO
O 0.2138 1.9234 0.1878
Cl -0.2788 0.7322 -2.1195
H 0.8066 2.5119 -0.2863
C 0.2847 0.6681 -0.3900
H -1.5413 0.1894 0.7059
C -0.3515 -1.5130 0.6572
Br 1.2064 -2.4217 0.1215
C -0.6074 -0.2423 0.3702
H -1.0328 -2.1365 1.2119
H 1.3003 0.2885 -0.4588

Harmonic vibrations (cm^-1): 27, 129, 210, 322, 363, 430, 447, 572, 654, 700, 786, 944, 1035, 1128, 1186, 1277, 1297, 1330, 1446, 1682, 3116, 3188, 3237, 3831
Zero-point energy: 1.819 eV
Entropy at 298.15 K (vibrations below 60 cm^-1 counted as 60): 359.8 J/(mol K)
Rotational constants (GHz): 3.527, 0.838, 0.762